## Computed reaction thermochemistry (isolated molecules, 298.15 K, machine-learned potential, ±0.03 eV)

{"reaction": "Cc1ccncc1O + ClCl (chlorine) ⇌ Cc1c(O)cncc1Cl + Cl (hydrogen chloride)", "type": "chlorination of the aromatic ring", "heat_of_reaction_ev": -1.237, "gibbs_energy_of_reaction_ev": -1.223}
{"reaction": "Cc1ccncc1O + O[N+](=O)[O-] (nitric acid) ⇌ Cc1c(O)cncc1[N+](=O)[O-] + O (water)", "type": "nitration of the aromatic ring with nitric acid", "heat_of_reaction_ev": -1.116, "gibbs_energy_of_reaction_ev": -1.053}